# Electron affinities of radicals, computed (isolated molecules, 298.15 K, from a machine-learned potential, ±1.8 kJ/mol)

radical,anion,electron affinity (kJ/mol)
[C]#CCC=NCCC,[C-]#CCC=NCCC,296.2
N#C[CH]N1CC1,N#C[CH-]N1CC1,117.0